Electron affinities of radicals, computed (isolated molecules, 298.15 K, from a machine-learned potential, ±0.5 kcal/mol):

| radical | anion | electron affinity (kcal/mol) |
| --- | --- | --- |
| CO[C]1CCC(c2ccc(Cl)cc2)C1=O | CO[C-]1CCC(c2ccc(Cl)cc2)C1=O | 38.6 |
| C1=CC2=C(CCC2)[N]1 | c1cc2c([n-]1)CCC2 | 44.8 |
| COC1CC[C](c2ccc(Cl)cc2)C1=O | COC1CC[C-](c2ccc(Cl)cc2)C1=O | 54.1 |
| Cc1cccc(C(=O)[N]c2ccccc2)c1 | Cc1cccc(C(=O)[N-]c2ccccc2)c1 | 66.0 |
| [NH]C(=O)c1nn[nH]n1 | [NH-]C(=O)c1nn[nH]n1 | 75.2 |
| NC(=O)C1=N[N]N=N1 | NC(=O)c1nn[n-]n1 | 105.8 |